Effects of one substituent, calculated (isolated molecules, 298.15 K, ±0.03 eV)

**Bond dissociation enthalpy**

| substituent | molecule | product | bond dissociation enthalpy (eV) |
| --- | --- | --- | --- |
| allyl | C=CCCC(O)[Si](C)(C)C | [CH2][Si](C)(C)C(O)CCC=C + [H] | 4.346 |
| acetamido | CC(=O)NCC(O)[Si](C)(C)C | [CH2][Si](C)(C)C(O)CNC(C)=O + [H] | 4.358 |
| benzyl | C[Si](C)(C)C(O)CCc1ccccc1 | [CH2][Si](C)(C)C(O)CCc1ccccc1 + [H] | 4.371 |
| acetoxy | CC(=O)OCC(O)[Si](C)(C)C | [CH2][Si](C)(C)C(O)COC(C)=O + [H] | 4.372 |
| fluoromethyl | C[Si](C)(C)C(O)CCF | [CH2][Si](C)(C)C(O)CCF + [H] | 4.376 |
| amino | C[Si](C)(C)C(O)CN | [CH2][Si](C)(C)C(O)CN + [H] | 4.376 |
| formyl | C[Si](C)(C)C(O)CC=O | [CH2][Si](C)(C)C(O)CC=O + [H] | 4.376 |
| phenoxy | C[Si](C)(C)C(O)COc1ccccc1 | [CH2][Si](C)(C)C(O)COc1ccccc1 + [H] | 4.376 |
| methoxycarbonyl | COC(=O)CC(O)[Si](C)(C)C | [CH2][Si](C)(C)C(O)CC(=O)OC + [H] | 4.377 |
| 4-fluorophenyl | C[Si](C)(C)C(O)Cc1ccc(F)cc1 | [CH2][Si](C)(C)C(O)Cc1ccc(F)cc1 + [H] | 4.377 |
| 2-oxopropyl | CC(=O)CCC(O)[Si](C)(C)C | [CH2][Si](C)(C)C(O)CCC(C)=O + [H] | 4.377 |
| methylthio | CSCC(O)[Si](C)(C)C | [CH2][Si](C)(C)C(O)CSC + [H] | 4.377 |
| 4-methylphenyl | Cc1ccc(CC(O)[Si](C)(C)C)cc1 | [CH2][Si](C)(C)C(O)Cc1ccc(C)cc1 + [H] | 4.378 |
| 2-thienyl | C[Si](C)(C)C(O)Cc1cccs1 | [CH2][Si](C)(C)C(O)Cc1cccs1 + [H] | 4.379 |
| trifluoromethoxy | C[Si](C)(C)C(O)COC(F)(F)F | [CH2][Si](C)(C)C(O)COC(F)(F)F + [H] | 4.379 |
| cyanomethyl | C[Si](C)(C)C(O)CCC#N | [CH2][Si](C)(C)C(O)CCC#N + [H] | 4.379 |
| propargyl | C#CCCC(O)[Si](C)(C)C | C#CCCC(O)[Si]([CH2])(C)C + [H] | 4.380 |
| ethyl | CCCC(O)[Si](C)(C)C | [CH2][Si](C)(C)C(O)CCC + [H] | 4.380 |
| bromo | C[Si](C)(C)C(O)CBr | [CH2][Si](C)(C)C(O)CBr + [H] | 4.380 |
| dimethylphosphino | CP(C)CC(O)[Si](C)(C)C | [CH2][Si](C)(C)C(O)CP(C)C + [H] | 4.382 |
| hydroxymethyl | C[Si](C)(C)C(O)CCO | [CH2][Si](C)(C)C(O)CCO + [H] | 4.385 |
| cyano | C[Si](C)(C)C(O)CC#N | [CH2][Si](C)(C)C(O)CC#N + [H] | 4.388 |
| dihydroxyboryl | C[Si](C)(C)C(O)CB(O)O | [CH2][Si](C)(C)C(O)CB(O)O + [H] | 4.388 |
| difluoromethyl | C[Si](C)(C)C(O)CC(F)F | [CH2][Si](C)(C)C(O)CC(F)F + [H] | 4.388 |
| ethynyl | C#CCC(O)[Si](C)(C)C | C#CCC(O)[Si]([CH2])(C)C + [H] | 4.389 |
| aminomethyl | C[Si](C)(C)C(O)CCN | [CH2][Si](C)(C)C(O)CCN + [H] | 4.389 |
| cyclopropyl | C[Si](C)(C)C(O)CC1CC1 | [CH2][Si](C)(C)C(O)CC1CC1 + [H] | 4.391 |
| 4-pyridyl | C[Si](C)(C)C(O)Cc1ccncc1 | [CH2][Si](C)(C)C(O)Cc1ccncc1 + [H] | 4.391 |
| 4-methoxyphenyl | COc1ccc(CC(O)[Si](C)(C)C)cc1 | [CH2][Si](C)(C)C(O)Cc1ccc(OC)cc1 + [H] | 4.391 |
| isopropenyl | C=C(C)CC(O)[Si](C)(C)C | [CH2][Si](C)(C)C(O)CC(=C)C + [H] | 4.392 |
| 4-aminophenyl | C[Si](C)(C)C(O)Cc1ccc(N)cc1 | [CH2][Si](C)(C)C(O)Cc1ccc(N)cc1 + [H] | 4.392 |
| methyl | CCC(O)[Si](C)(C)C | [CH2][Si](C)(C)C(O)CC + [H] | 4.392 |
| 4-(trifluoromethyl)phenyl | C[Si](C)(C)C(O)Cc1ccc(C(F)(F)F)cc1 | [CH2][Si](C)(C)C(O)Cc1ccc(C(F)(F)F)cc1 + [H] | 4.392 |
| carboxymethyl | C[Si](C)(C)C(O)CCC(=O)O | [CH2][Si](C)(C)C(O)CCC(=O)O + [H] | 4.393 |
| 4-chlorophenyl | C[Si](C)(C)C(O)Cc1ccc(Cl)cc1 | [CH2][Si](C)(C)C(O)Cc1ccc(Cl)cc1 + [H] | 4.397 |
| acetyl | CC(=O)CC(O)[Si](C)(C)C | [CH2][Si](C)(C)C(O)CC(C)=O + [H] | 4.399 |
| propynyl | CC#CCC(O)[Si](C)(C)C | [CH2][Si](C)(C)C(O)CC#CC + [H] | 4.399 |
| mercapto | C[Si](C)(C)C(O)CS | [CH2][Si](C)(C)C(O)CS + [H] | 4.399 |
| carboxy | C[Si](C)(C)C(O)CC(=O)O | [CH2][Si](C)(C)C(O)CC(=O)O + [H] | 4.400 |
| nitro | C[Si](C)(C)C(O)C[N+](=O)[O-] | [CH2][Si](C)(C)C(O)C[N+](=O)[O-] + [H] | 4.404 |

| substituent | molecule | product | bond dissociation enthalpy (eV) |
| --- | --- | --- | --- |
| carbamoyl | C=CCOc1cccc(C(N)=O)c1 | C=CCOc1cc[c]c(C(N)=O)c1 + [H] | 4.851 |
| dimethylamino | C=CCOc1cccc(N(C)C)c1 | C=CCOc1cc[c]c(N(C)C)c1 + [H] | 4.863 |
| tert-butyl | C=CCOc1cccc(C(C)(C)C)c1 | C=CCOc1cc[c]c(C(C)(C)C)c1 + [H] | 4.869 |
| acetyl | C=CCOc1cccc(C(C)=O)c1 | C=CCOc1cc[c]c(C(C)=O)c1 + [H] | 4.895 |
| isopropyl | C=CCOc1cccc(C(C)C)c1 | C=CCOc1cc[c]c(C(C)C)c1 + [H] | 4.901 |
| vinyl | C=CCOc1cccc(C=C)c1 | C=CCOc1cc[c]c(C=C)c1 + [H] | 4.913 |
| aminomethyl | C=CCOc1cccc(CN)c1 | C=CCOc1cc[c]c(CN)c1 + [H] | 4.919 |
| ethyl | C=CCOc1cccc(CC)c1 | C=CCOc1cc[c]c(CC)c1 + [H] | 4.923 |
| methyl | C=CCOc1cccc(C)c1 | C=CCOc1cc[c]c(C)c1 + [H] | 4.924 |
| benzyl | C=CCOc1cccc(Cc2ccccc2)c1 | C=CCOc1cc[c]c(Cc2ccccc2)c1 + [H] | 4.925 |
| phenyl | C=CCOc1cccc(-c2ccccc2)c1 | C=CCOc1cc[c]c(-c2ccccc2)c1 + [H] | 4.926 |
| methoxy | C=CCOc1cccc(OC)c1 | C=CCOc1cc[c]c(OC)c1 + [H] | 4.929 |
| H | C=CCOc1ccccc1 | C=CCOc1cc[c]cc1 + [H] | 4.929 |
| cyclopropyl | C=CCOc1cccc(C2CC2)c1 | C=CCOc1cc[c]c(C2CC2)c1 + [H] | 4.932 |
| hydroxymethyl | C=CCOc1cccc(CO)c1 | C=CCOc1cc[c]c(CO)c1 + [H] | 4.932 |
| mercapto | C=CCOc1cccc(S)c1 | C=CCOc1cc[c]c(S)c1 + [H] | 4.938 |
| acetamido | C=CCOc1cccc(NC(C)=O)c1 | C=CCOc1cc[c]c(NC(C)=O)c1 + [H] | 4.944 |
| amino | C=CCOc1cccc(N)c1 | C=CCOc1cc[c]c(N)c1 + [H] | 4.951 |
| methylthio | C=CCOc1cccc(SC)c1 | C=CCOc1cc[c]c(SC)c1 + [H] | 4.958 |
| hydroxy | C=CCOc1cccc(O)c1 | C=CCOc1cc[c]c(O)c1 + [H] | 4.959 |
| formyl | C=CCOc1cccc(C=O)c1 | C=CCOc1cc[c]c(C=O)c1 + [H] | 4.961 |
| methoxycarbonyl | C=CCOc1cccc(C(=O)OC)c1 | C=CCOc1cc[c]c(C(=O)OC)c1 + [H] | 4.973 |
| carboxy | C=CCOc1cccc(C(=O)O)c1 | C=CCOc1cc[c]c(C(=O)O)c1 + [H] | 4.975 |
| acetoxy | C=CCOc1cccc(OC(C)=O)c1 | C=CCOc1cc[c]c(OC(C)=O)c1 + [H] | 4.984 |
| ethynyl | C#Cc1cccc(OCC=C)c1 | C#Cc1[c]ccc(OCC=C)c1 + [H] | 4.984 |
| bromo | C=CCOc1cccc(Br)c1 | C=CCOc1cc[c]c(Br)c1 + [H] | 4.988 |
| trifluoromethyl | C=CCOc1cccc(C(F)(F)F)c1 | C=CCOc1cc[c]c(C(F)(F)F)c1 + [H] | 4.991 |
| methylsulfonyl | C=CCOc1cccc(S(C)(=O)=O)c1 | C=CCOc1cc[c]c(S(C)(=O)=O)c1 + [H] | 5.005 |
| cyano | C=CCOc1cccc(C#N)c1 | C=CCOc1cc[c]c(C#N)c1 + [H] | 5.007 |
| chloro | C=CCOc1cccc(Cl)c1 | C=CCOc1cc[c]c(Cl)c1 + [H] | 5.008 |
| fluoro | C=CCOc1cccc(F)c1 | C=CCOc1cc[c]c(F)c1 + [H] | 5.039 |
| nitro | C=CCOc1cccc([N+](=O)[O-])c1 | C=CCOc1cc[c]c([N+](=O)[O-])c1 + [H] | 5.049 |

**Proton affinity**

| substituent | molecule | product | proton affinity (eV) |
| --- | --- | --- | --- |
| trifluoromethoxy | CC(OC(F)(F)F)C(=O)O | CC(OC(F)(F)F)C(=O)[OH2+] | 7.235 |
| fluoro | CC(F)C(=O)O | CC(F)C(=O)[OH2+] | 7.319 |
| difluoromethyl | CC(C(=O)O)C(F)F | CC(C(=O)[OH2+])C(F)F | 7.463 |
| cyanomethyl | CC(CC#N)C(=O)O | CC(CC#N)C(=O)[OH2+] | 7.516 |
| hydroxy | lactic acid, CC(O)C(=O)O | CC(O)C(=O)[OH2+] | 7.545 |
| fluoromethyl | CC(CF)C(=O)O | CC(CF)C(=O)[OH2+] | 7.678 |
| methoxy | COC(C)C(=O)O | COC(C)C(=O)[OH2+] | 7.771 |